## Enthalpies of isomers, calculated (gas phase, 298.15 K)

### C7H16N2OS (±0.2 kcal/mol)

isomer: relative enthalpy (kcal/mol)
- CN[C@H]1SCN(C)C[C@@H]1OC: 3.4
- CN[C@H]1SCN(C)C[C@H]1OC: 0.0

### C10H15F3O (±0.2 kcal/mol)

- C=C(CO/C=C\C(C)(C)C)C(F)(F)F: 1.5
- C=C(CO/C=C/C(C)(C)C)C(F)(F)F: 0.0

### C7H10F2O (±0.2 kcal/mol)

- FC(F)[C@H]1C[C@@H]2OCC[C@H]21: 29.0
- FC(F)[C@H]1C[C@H]2OCC[C@H]21: 1.8
- FC(F)[C@H]1C[C@H]2OCC[C@@H]21: 27.1
- FC(F)[C@H]1C[C@@H]2OCC[C@@H]21: 0.0

### C12H12N2 (±0.2 kcal/mol)

- C=CC/C=N/Cc1ccc(C#N)cc1: 0.0
- C=CC/C=N\Cc1ccc(C#N)cc1: 2.9

### C11H14F3P (±0.7 kcal/mol)

- Cc1c(P(C)C)ccc(C(F)(F)F)c1C: 0.0
- CC(C)[P@H]Cc1ccc(C(F)(F)F)cc1: 5.6

### C9H17F2NOS (±0.2 kcal/mol)

- CS[C@@H]1[C@H](C(F)F)CCC[C@@H]1OCN: 2.0
- CS[C@H]1[C@H](C(F)F)CCC[C@@H]1OCN: 0.0
- CS[C@H]1[C@H](OCN)CCC[C@H]1C(F)F: 0.2
- CS[C@H]1[C@@H](OCN)CCC[C@@H]1C(F)F: 0.0